Conformers, computed (isolated molecules, atoms numbered as in the SMILES, hydrogens last, ±0.1 kcal/mol):

**CN[C@]1(O)O[C@@H](NC(C)=O)CC[C@@H]1NO**

conformer: shape, relative energy (kcal/mol)
1: C1-N2-C3-O4 -74°; N2-C3-O4-H20 -35°; O5-C6-N7-C8 -148°; C6-N7-C8-C9 -176°; C12-C13-N14-O15 53°; N2 on C3 equatorial; O4 on C3 axial; N7 on C6 axial; N14 on C13 axial; hydrogen bond N7-H···O4 2.11 Å, 0.00
2: C1-N2-C3-O4 61°; N2-C3-O4-H20 74°; O5-C6-N7-C8 -153°; C6-N7-C8-C9 176°; C12-C13-N14-O15 58°; N2 on C3 axial; O4 on C3 equatorial; N7 on C6 equatorial; N14 on C13 equatorial, 1.06
3: C1-N2-C3-O4 -72°; N2-C3-O4-H20 -46°; O5-C6-N7-C8 -64°; C6-N7-C8-C9 -25°; C12-C13-N14-O15 52°; N2 on C3 equatorial; O4 on C3 axial; N7 on C6 axial; N14 on C13 axial, 1.08
4: C1-N2-C3-O4 65°; N2-C3-O4-H20 -68°; O5-C6-N7-C8 -62°; C6-N7-C8-C9 -28°; C12-C13-N14-O15 160°; N2 on C3 equatorial; O4 on C3 axial; N7 on C6 axial; N14 on C13 axial; hydrogen bond O15-H···N2 2.16 Å, 2.73

**O=C[C@H]1CCCON(CC[C@H](O)c2cccc3ncncc23)C1**

1: O1-C2-C3-C4 -119°; O7-N8-C9-C10 173°; N8-C9-C10-C11 -55°; C9-C10-C11-O12 -57°; C10-C11-O12-H37 176°, 0.00
2: O1-C2-C3-C4 -124°; O7-N8-C9-C10 174°; N8-C9-C10-C11 -68°; C9-C10-C11-O12 57°; C10-C11-O12-H37 -25°, 0.52
3: O1-C2-C3-C4 124°; O7-N8-C9-C10 69°; N8-C9-C10-C11 -179°; C9-C10-C11-O12 -61°; C10-C11-O12-H37 179°, 0.67
4: O1-C2-C3-C4 -121°; O7-N8-C9-C10 -58°; N8-C9-C10-C11 167°; C9-C10-C11-O12 -175°; C10-C11-O12-H37 180°, 1.66
5: O1-C2-C3-C4 5°; O7-N8-C9-C10 72°; N8-C9-C10-C11 -85°; C9-C10-C11-O12 -63°; C10-C11-O12-H37 170°, 1.73

**O=C[C@H]1CCCON(CC[C@@H](O)c2cccc3ncncc23)C1**

1: O1-C2-C3-C4 -130°; O7-N8-C9-C10 -166°; N8-C9-C10-C11 61°; C9-C10-C11-O12 -66°; C10-C11-O12-H37 42°, 0.00
2: O1-C2-C3-C4 -119°; O7-N8-C9-C10 82°; N8-C9-C10-C11 60°; C9-C10-C11-O12 58°; C10-C11-O12-H37 -88°; hydrogen bond O12-H···O1 2.08 Å, 0.77
3: O1-C2-C3-C4 -132°; O7-N8-C9-C10 -81°; N8-C9-C10-C11 -87°; C9-C10-C11-O12 -75°; C10-C11-O12-H37 41°, 2.37
4: O1-C2-C3-C4 -122°; O7-N8-C9-C10 179°; N8-C9-C10-C11 -164°; C9-C10-C11-O12 178°; C10-C11-O12-H37 -180°, 4.04
5: O1-C2-C3-C4 128°; O7-N8-C9-C10 -71°; N8-C9-C10-C11 55°; C9-C10-C11-O12 52°; C10-C11-O12-H37 -74°; hydrogen bond O12-H···O7 2.02 Å, 5.02

**COc1cccc2cc(C(F)(F)F)[nH]c12**

1: C1-O2-C3-C4 0°; C8-C9-C10-F11 -12°, 0.00
2: C1-O2-C3-C4 0°; C8-C9-C10-F11 173°, 0.57